# Enthalpies of homolysis (calculated, isolated molecules, 298.15 K, machine-learned potential, ±2 kJ/mol)

## CC(=O)N1CCC(N(C)C)CC1=O

| bond | radicals formed | enthalpy of homolysis (kJ/mol) |
| --- | --- | --- |
| C-C | methyl radical, [CH3] + CN(C)C1CCN([C]=O)C(=O)C1 | 373.3 |
| C-N | acetyl radical, C[C]=O + CN(C)C1CC[N]C(=O)C1 | 399.2 |
| C-N | CC(=O)N1CC[CH]CC1=O + C[N]C | 321.6 |
| C-N | C[N]C1CCN(C(C)=O)C(=O)C1 + methyl radical, [CH3] | 326.1 |
| C-H | [CH2]C(=O)N1CCC(N(C)C)CC1=O + hydrogen atom, [H] | 409.2 |
| C-H | CC(=O)N1[CH]CC(N(C)C)CC1=O + hydrogen atom, [H] | 393.2 |
| C-H | CC(=O)N1C[CH]C(N(C)C)CC1=O + hydrogen atom, [H] | 414.3 |
| C-H | CC(=O)N1CC[C](N(C)C)CC1=O + hydrogen atom, [H] | 381.3 |
| C-H | [CH2]N(C)C1CCN(C(C)=O)C(=O)C1 + hydrogen atom, [H] | 391.2 |
| C-H | CC(=O)N1CCC(N(C)C)[CH]C1=O + hydrogen atom, [H] | 390.5 |

## N#CCCC(O)CO

| bond | radicals formed | enthalpy of homolysis (kJ/mol) |
| --- | --- | --- |
| C-C | [C]#N + [CH2]CC(O)CO | 508.0 |
| C-C | [CH2]C#N + [CH2]C(O)CO | 352.7 |
| C-C | [CH2]CC#N + O[CH]CO | 368.7 |
| C-O | N#CCC[CH]CO + hydroxyl radical, [OH] | 411.1 |
| C-C | N#CCC[CH]O + [CH2]O | 357.2 |
| C-O | [CH2]C(O)CCC#N + hydroxyl radical, [OH] | 401.0 |
| C-H | N#C[CH]CC(O)CO + hydrogen atom, [H] | 391.0 |
| C-H | N#CC[CH]C(O)CO + hydrogen atom, [H] | 423.9 |
| C-H | N#CCC[C](O)CO + hydrogen atom, [H] | 392.4 |
| O-H | N#CCCC([O])CO + hydrogen atom, [H] | 447.7 |
| C-H | N#CCCC(O)[CH]O + hydrogen atom, [H] | 397.8 |
| O-H | N#CCCC(O)C[O] + hydrogen atom, [H] | 442.6 |

## CC(=S)OCC=O

| bond | radicals formed | enthalpy of homolysis (kJ/mol) |
| --- | --- | --- |
| C-C | methyl radical, [CH3] + O=CCO[C]=S | 383.6 |
| C-O | C[C]=S + [O]CC=O | 397.0 |
| C-O | CC([O])=S + [CH2]C=O | 228.7 |
| C-C | [CH2]OC(C)=S + formyl radical, [CH]=O | 336.4 |
| C-H | [CH2]C(=S)OCC=O + hydrogen atom, [H] | 382.7 |
| C-H | CC(=S)O[CH]C=O + hydrogen atom, [H] | 373.7 |
| C-H | CC(=S)OC[C]=O + hydrogen atom, [H] | 374.7 |

## CC(C)(C)CN=CCCl

| bond | radicals formed | enthalpy of homolysis (kJ/mol) |
| --- | --- | --- |
| C-C | methyl radical, [CH3] + C[C](C)CN=CCCl | 370.1 |
| C-C | tert-butyl radical, C[C](C)C + [CH2]N=CCCl | 318.4 |
| C-N | [CH2]C(C)(C)C + [N]=CCCl | 328.0 |
| C-C | [CH]=NCC(C)(C)C + [CH2]Cl | 366.5 |
| C-Cl | [CH2]C=NCC(C)(C)C + chlorine atom, [Cl] | 301.8 |
| C-H | [CH2]C(C)(C)CN=CCCl + hydrogen atom, [H] | 429.3 |
| C-H | CC(C)(C)[CH]N=CCCl + hydrogen atom, [H] | 362.3 |
| C-H | CC(C)(C)CN=[C]CCl + hydrogen atom, [H] | 413.8 |
| C-H | CC(C)(C)CN=C[CH]Cl + hydrogen atom, [H] | 363.9 |

## CP(C)C1C(=O)NC(=O)C1CO

| bond | radicals formed | enthalpy of homolysis (kJ/mol) |
| --- | --- | --- |
| C-P | methyl radical, [CH3] + C[P]C1C(=O)NC(=O)C1CO | 313.4 |
| C-P | C[P]C + O=C1[CH]C(CO)C(=O)N1 | 289.1 |
| C-C | CP(C)C1[CH]C(=O)NC1=O + [CH2]O | 340.2 |
| C-O | [CH2]C1C(=O)NC(=O)C1P(C)C + hydroxyl radical, [OH] | 402.2 |
| C-H | [CH2]P(C)C1C(=O)NC(=O)C1CO + hydrogen atom, [H] | 410.2 |
| C-H | CP(C)[C]1C(=O)NC(=O)C1CO + hydrogen atom, [H] | 370.8 |
| N-H | CP(C)C1C(=O)[N]C(=O)C1CO + hydrogen atom, [H] | 485.0 |
| C-H | CP(C)C1[C](CO)C(=O)NC1=O + hydrogen atom, [H] | 380.6 |
| C-H | CP(C)C1C(=O)NC(=O)C1[CH]O + hydrogen atom, [H] | 393.4 |
| O-H | CP(C)C1C(=O)NC(=O)C1C[O] + hydrogen atom, [H] | 444.9 |

## CC(CCN)C(F)(F)F

| bond | radicals formed | enthalpy of homolysis (kJ/mol) |
| --- | --- | --- |
| C-C | methyl radical, [CH3] + NCC[CH]C(F)(F)F | 380.3 |
| C-C | C[CH]C(F)(F)F + [CH2]CN | 379.8 |
| C-C | [CH2]C(C)C(F)(F)F + [CH2]N | 348.5 |
| C-N | [CH2]CC(C)C(F)(F)F + amino radical, [NH2] | 359.6 |
| C-C | C[CH]CCN + F[C](F)F | 420.0 |
| C-F | CC(CCN)[C](F)F + fluorine atom, [F] | 536.2 |
| C-H | [CH2]C(CCN)C(F)(F)F + hydrogen atom, [H] | 428.7 |
| C-H | C[C](CCN)C(F)(F)F + hydrogen atom, [H] | 413.9 |
| C-H | CC([CH]CN)C(F)(F)F + hydrogen atom, [H] | 418.4 |
| C-H | CC(C[CH]N)C(F)(F)F + hydrogen atom, [H] | 384.2 |
| N-H | CC(CC[NH])C(F)(F)F + hydrogen atom, [H] | 418.1 |